# Bond dissociation enthalpy by substituent (calculated, gas phase, 298.15 K, ±0.5 kcal/mol)

substituent: molecule, product, bond dissociation enthalpy (kcal/mol)
carbamoyl: COC(O)(CCl)CC(N)=O, COC([O])(CCl)CC(N)=O + [H], 112.1
nitro: COC(O)(CCl)C[N+](=O)[O-], COC([O])(CCl)C[N+](=O)[O-] + [H], 111.4
dimethylphosphino: COC(O)(CCl)CP(C)C, COC([O])(CCl)CP(C)C + [H], 107.8
4-(trifluoromethyl)phenyl: COC(O)(CCl)Cc1ccc(C(F)(F)F)cc1, COC([O])(CCl)Cc1ccc(C(F)(F)F)cc1 + [H], 108.0
methoxymethyl: COCCC(O)(CCl)OC, COCCC([O])(CCl)OC + [H], 109.8
H: COC(C)(O)CCl, COC(C)([O])CCl + [H], 108.4
isopropenyl: C=C(C)CC(O)(CCl)OC, C=C(C)CC([O])(CCl)OC + [H], 108.7